**Computed reaction energies (isolated molecules, 298.15 K, ±3 kJ/mol)**

| reaction | ΔH (kJ/mol) | Gibbs energy of reaction (kJ/mol) |
| --- | --- | --- |
| CC1CCN(F)CC1 + ClCl -> CC1CCN(F)C(Cl)C1 + Cl | -118 | -115 |
| CC1CCN(F)CC1 + ClCl -> CC1CCN(F)CC1Cl + Cl | -126 | -124 |
| COC(=O)CSCCl + C -> COC(C)=O + CSCCl | 5 | -8 |
| COC(=O)CSCCl + ClCl -> O=C(CSCCl)OCCl + Cl | -118 | -114 |
| COC(=O)CSCCl + C -> CCSCCl + COC=O | 32 | 22 |
| COC(=O)CSCCl + OO -> COC(=O)CS(=O)CCl + O | -208 | -201 |